**Vibrations of C=CO[C@@H](/C=C/CC(=O)O)SC, C8H12O3S, computed (gas phase, harmonic)**

Frequencies (harmonic, cm-1): 24, 35, 40, 58, 78, 85, 110, 134, 155, 221, 248, 264, 300, 358, 414, 498, 517, 537, 632, 655, 670, 697, 712, 747, 823, 856, 896, 926, 950, 959, 983, 992, 996, 1041, 1121, 1143, 1158, 1200, 1222, 1266, 1294, 1328, 1334, 1342, 1352, 1360, 1417, 1438, 1458, 1471, 1492, 1700, 1729, 1823, 3016, 3040, 3052, 3098, 3145, 3153, 3165, 3169, 3182, 3202, 3277, 3774
Zero-point energy: 500 kJ/mol
Entropy at 298.15 K (vibrations below 60 cm^-1 counted as 60): 512.0 J/(mol K)
Rotational constants (GHz): 1.291, 0.359, 0.303